Conformers, calculated (isolated molecules, atoms numbered as in the SMILES, hydrogens last, from a machine-learned potential, ±0.4 kJ/mol):

O=CCOC[N+](=O)[O-]

conformer  shape                                                                   ΔE (kJ/mol)
1          O1-C2-C3-O4 6°; C2-C3-O4-C5 -71°; C3-O4-C5-N6 -81°; O4-C5-N6-O7 -171°   0.00
2          O1-C2-C3-O4 173°; C2-C3-O4-C5 -175°; C3-O4-C5-N6 -78°; O4-C5-N6-O7 4°   3.77
3          O1-C2-C3-O4 -13°; C2-C3-O4-C5 56°; C3-O4-C5-N6 -107°; O4-C5-N6-O7 -13°  15.87
4          O1-C2-C3-O4 0°; C2-C3-O4-C5 -98°; C3-O4-C5-N6 69°; O4-C5-N6-O7 102°     17.04

CS/C=C/[C@@H](S)C=O

conformer  shape                                                                    ΔE (kJ/mol)
1          C1-S2-C3-C4 172°; C3-C4-C5-S6 122°; C4-C5-S6-H15 174°; C4-C5-C7-O8 133°  0.00
2          C1-S2-C3-C4 154°; C3-C4-C5-S6 19°; C4-C5-S6-H15 62°; C4-C5-C7-O8 -9°     1.44
3          C1-S2-C3-C4 -180°; C3-C4-C5-S6 109°; C4-C5-S6-H15 62°; C4-C5-C7-O8 -14°  1.79
4          C1-S2-C3-C4 -155°; C3-C4-C5-S6 -9°; C4-C5-S6-H15 63°; C4-C5-C7-O8 112°   3.03
5          C1-S2-C3-C4 170°; C3-C4-C5-S6 -114°; C4-C5-S6-H15 61°; C4-C5-C7-O8 -17°  4.26

CS/C=C\[C@@H](S)C=O

conformer  shape                                                                      ΔE (kJ/mol)
1          C1-S2-C3-C4 154°; C3-C4-C5-S6 84°; C4-C5-S6-H15 60°; C4-C5-C7-O8 -12°      0.00
2          C1-S2-C3-C4 -156°; C3-C4-C5-S6 139°; C4-C5-S6-H15 126°; C4-C5-C7-O8 -126°  2.42
3          C1-S2-C3-C4 156°; C3-C4-C5-S6 83°; C4-C5-S6-H15 -171°; C4-C5-C7-O8 -2°     6.18
4          C1-S2-C3-C4 160°; C3-C4-C5-S6 87°; C4-C5-S6-H15 -73°; C4-C5-C7-O8 -3°      6.32